Computed deprotonation enthalpies (gas phase, 298.15 K, ±0.5 kcal/mol)

CN(CB(O)O)[N+](=O)[O-]:

| ion formed | atom | deprotonation enthalpy (kcal/mol) |
| --- | --- | --- |
| CN(CB([O-])O)[N+](=O)[O-] | O | 344.2 |

CN(C)CC(N)CO:

| ion formed | atom | deprotonation enthalpy (kcal/mol) |
| --- | --- | --- |
| CN(C)CC(N)C[O-] | O | 372.2 |
| CN(C)CC([NH-])CO | N | 382.2 |